Proton affinities, computed (isolated molecules, 298.15 K, ±0.5 kcal/mol):

C1CC2NCSCC2N1:

ion formed,atom,proton affinity (kcal/mol)
C1CC2[NH2+]CSCC2N1,N,228.3
C1CC2NCSCC2[NH2+]1,N,225.6
C1CC2NC[SH+]CC2N1,S,214.1

C1CC2NSCC12:

ion formed,atom,proton affinity (kcal/mol)
C1CC2[NH2+]SCC12,N,215.8
C1CC2N[SH+]CC12,S,203.8